# Enthalpies of isomers of C9H14O (calculated, gas phase, 298.15 K, ±0.8 kJ/mol)

isomer: enthalpy above the lowest of these (kJ/mol)
CC(C)/C=C/[C@H]1C[C@@H]1C=O: 0
CC(C)/C=C\[C@H]1C[C@@H]1C=O: 1
CC(C)/C=C/[C@H]1C[C@H]1C=O: 5
CC(C)/C=C\[C@H]1C[C@H]1C=O: 9